Calculated bond dissociation enthalpy by substituent (gas phase, 298.15 K, ±0.5 kcal/mol)

substituent,molecule,product,bond dissociation enthalpy (kcal/mol)
2-thienyl,O=C(O)C(Nc1cccs1)B(O)O,O=C(O)[CH]B(O)O + [NH]c1cccs1,55.2
dimethylamino,CN(C)NC(B(O)O)C(=O)O,CN(C)[NH] + O=C(O)[CH]B(O)O,61.2
mercapto,O=C(O)C(NS)B(O)O,O=C(O)[CH]B(O)O + [NH]S,62.1
trifluoromethoxy,O=C(O)C(NOC(F)(F)F)B(O)O,O=C(O)[CH]B(O)O + [NH]OC(F)(F)F,67.4
4-methylphenyl,Cc1ccc(NC(B(O)O)C(=O)O)cc1,Cc1ccc([NH])cc1 + O=C(O)[CH]B(O)O,67.7
fluoro,O=C(O)C(NF)B(O)O,O=C(O)[CH]B(O)O + [NH]F,68.9
ethyl,CCNC(B(O)O)C(=O)O,CC[NH] + O=C(O)[CH]B(O)O,79.3
methylsulfonyl,CS(=O)(=O)NC(B(O)O)C(=O)O,CS([NH])(=O)=O + O=C(O)[CH]B(O)O,80.9
H,NC(B(O)O)C(=O)O,[NH2] + O=C(O)[CH]B(O)O,82.2
acetyl,CC(=O)NC(B(O)O)C(=O)O,CC([NH])=O + O=C(O)[CH]B(O)O,88.7
formyl,O=CNC(B(O)O)C(=O)O,[NH]C=O + O=C(O)[CH]B(O)O,91.7